**Conformers of Cc1nnc(C(F)(F)[C@@H](C)[C@@H]2Cc3ccnnc3C2)cc1O, computed (isolated molecules, atoms numbered as in the SMILES, hydrogens last, machine-learned potential, ±0.4 kJ/mol)**

conformer,shape,relative energy (kJ/mol)
1,N4-C5-C6-F7 78°; C5-C6-C9-C10 169°; C6-C9-C11-C12 -176°; C20-C21-O22-H38 0°,0.0
2,N4-C5-C6-F7 160°; C5-C6-C9-C10 59°; C6-C9-C11-C12 -177°; C20-C21-O22-H38 -1°,2.1
3,N4-C5-C6-F7 78°; C5-C6-C9-C10 177°; C6-C9-C11-C12 -71°; C20-C21-O22-H38 -180°,2.8
4,N4-C5-C6-F7 84°; C5-C6-C9-C10 178°; C6-C9-C11-C12 -73°; C20-C21-O22-H38 1°,4.3
5,N4-C5-C6-F7 58°; C5-C6-C9-C10 -60°; C6-C9-C11-C12 178°; C20-C21-O22-H38 1°,4.4